Computed electron affinities of radicals (isolated molecules, 298.15 K, from a machine-learned potential, ±0.4 kcal/mol):

radical,anion,electron affinity (kcal/mol)
CC(Br)CCC[O],CC(Br)CCC[O-],52.6